## Calculated bonds broken and formed (gas phase, 298.15 K, bond dissociation enthalpies in kcal/mol, machine-learned potential, ±0.6 kcal/mol)

CCN(C(=O)O)C(C)(C)C + water (O) → methanol (CO) + CCN(C(=O)O)C(C)C
Broken: C-C in CCN(C(=O)O)C(C)(C)C 82.2, O-H in water (O) 118.6
Formed: C-O in methanol (CO) 91.8, C-H in CCN(C(=O)O)C(C)C 95.5
ΔH = 200.8 - 187.3 = 13.5 kcal/mol

Cc1cccc(S(=O)(=O)NCS)c1 + chloromethane (CCl) → CCc1cccc(S(=O)(=O)NCS)c1 + hydrogen chloride (Cl)
Broken: C-H in Cc1cccc(S(=O)(=O)NCS)c1 90.6, C-Cl in chloromethane (CCl) 83.6
Formed: C-C in CCc1cccc(S(=O)(=O)NCS)c1 78.1, H-Cl in hydrogen chloride (Cl) 103.0
ΔH = 174.2 - 181.1 = -6.9 kcal/mol